Computed conformers (isolated molecules, atoms numbered as in the SMILES, hydrogens last, ±0.1 kcal/mol)

O=C(O)[C@@H]1CS[C@@](S)([N+](=O)[O-])C1:

| conformer | shape | ΔE (kcal/mol) |
| --- | --- | --- |
| 1 | O1-C2-O3-H13 0°; O1-C2-C4-C5 108°; S6-C7-S8-H17 61°; S6-C7-N9-O10 111° | 0.00 |
| 2 | O1-C2-O3-H13 0°; O1-C2-C4-C5 4°; S6-C7-S8-H17 60°; S6-C7-N9-O10 -67° | 0.30 |
| 3 | O1-C2-O3-H13 0°; O1-C2-C4-C5 9°; S6-C7-S8-H17 169°; S6-C7-N9-O10 -169° | 1.32 |
| 4 | O1-C2-O3-H13 0°; O1-C2-C4-C5 113°; S6-C7-S8-H17 169°; S6-C7-N9-O10 21° | 1.34 |
| 5 | O1-C2-O3-H13 2°; O1-C2-C4-C5 -12°; S6-C7-S8-H17 46°; S6-C7-N9-O10 120° | 1.61 |

COC(=O)c1cnc(SC)cn1:

| conformer | shape | ΔE (kcal/mol) |
| --- | --- | --- |
| 1 | C1-O2-C3-O4 0°; O2-C3-C5-C6 -180°; N7-C8-S9-C10 0° | 0.00 |
| 2 | C1-O2-C3-O4 0°; O2-C3-C5-C6 0°; N7-C8-S9-C10 0° | 1.00 |

O=C1C=CC(=O)C(C(=O)O)=C1:

| conformer | shape | ΔE (kcal/mol) |
| --- | --- | --- |
| 1 | C5-C7-C8-O9 -179°; C7-C8-O10-H14 -1°; hydrogen bond O10-H···O6 1.74 Å | 0.00 |
| 2 | C5-C7-C8-O9 -142°; C7-C8-O10-H14 179° | 3.86 |
| 3 | C5-C7-C8-O9 -41°; C7-C8-O10-H14 177° | 4.28 |

CC(=O)CNC(=O)c1cccc(OC(C)=O)c1:

| conformer | shape | ΔE (kcal/mol) |
| --- | --- | --- |
| 1 | C1-C2-C4-N5 176°; C2-C4-N5-C6 171°; C4-N5-C6-O7 4°; N5-C6-C8-C9 -17°; C11-C12-O13-C14 61° | 0.00 |
| 2 | C1-C2-C4-N5 178°; C2-C4-N5-C6 172°; C4-N5-C6-O7 3°; N5-C6-C8-C9 -18°; C11-C12-O13-C14 88° | 0.18 |
| 3 | C1-C2-C4-N5 177°; C2-C4-N5-C6 168°; C4-N5-C6-O7 4°; N5-C6-C8-C9 163°; C11-C12-O13-C14 62° | 0.27 |
| 4 | C1-C2-C4-N5 178°; C2-C4-N5-C6 174°; C4-N5-C6-O7 1°; N5-C6-C8-C9 165°; C11-C12-O13-C14 95° | 0.44 |
| 5 | C1-C2-C4-N5 -28°; C2-C4-N5-C6 94°; C4-N5-C6-O7 -4°; N5-C6-C8-C9 -153°; C11-C12-O13-C14 133° | 1.90 |